A relaxed molecule, calculated positions (Å). Atoms in the order of the SMILES, hydrogens last

O=Cc1ccc(CO)s1

atom x y z
O1 2.148 0.038 -3.144
C2 1.458 0.846 -2.561
C3 0.774 0.585 -1.300
C4 -0.016 1.464 -0.596
C5 -0.525 0.901 0.594
C6 -0.112 -0.397 0.777
C7 -0.497 -1.329 1.885
O8 -1.842 -1.771 1.783
S9 0.894 -0.929 -0.505
H10 1.298 1.861 -2.963
H11 -0.211 2.472 -0.932
H12 -1.174 1.413 1.288
H13 0.194 -2.175 1.918
H14 -0.434 -0.808 2.838
H15 -1.957 -2.173 0.918